## Calculated effects of one substituent (isolated molecules, 298.15 K, from a machine-learned potential, ±2 kJ/mol)

### Bond dissociation enthalpy

| substituent | molecule | product | bond dissociation enthalpy (kJ/mol) |
| --- | --- | --- | --- |
| cyano | CC(=O)Oc1cccc(C(=O)NCC#N)c1 | CC(=O)Oc1cccc([C]=O)c1 + N#CC[NH] | 405 |
| vinyl | C=CCNC(=O)c1cccc(OC(C)=O)c1 | C=CC[NH] + CC(=O)Oc1cccc([C]=O)c1 | 405 |
| ethynyl | C#CCNC(=O)c1cccc(OC(C)=O)c1 | C#CC[NH] + CC(=O)Oc1cccc([C]=O)c1 | 406 |
| methoxy | COCNC(=O)c1cccc(OC(C)=O)c1 | COC[NH] + CC(=O)Oc1cccc([C]=O)c1 | 406 |
| isopropyl | CC(=O)Oc1cccc(C(=O)NCC(C)C)c1 | CC(=O)Oc1cccc([C]=O)c1 + CC(C)C[NH] | 406 |
| mercapto | CC(=O)Oc1cccc(C(=O)NCS)c1 | CC(=O)Oc1cccc([C]=O)c1 + [NH]CS | 406 |
| ethyl | CCCNC(=O)c1cccc(OC(C)=O)c1 | CCC[NH] + CC(=O)Oc1cccc([C]=O)c1 | 407 |
| methylthio | CSCNC(=O)c1cccc(OC(C)=O)c1 | CSC[NH] + CC(=O)Oc1cccc([C]=O)c1 | 407 |
| amino | CC(=O)Oc1cccc(C(=O)NCN)c1 | CC(=O)Oc1cccc([C]=O)c1 + [NH]CN | 408 |
| dimethylamino | CC(=O)Oc1cccc(C(=O)NCN(C)C)c1 | CC(=O)Oc1cccc([C]=O)c1 + CN(C)C[NH] | 409 |
| hydroxy | CC(=O)Oc1cccc(C(=O)NCO)c1 | CC(=O)Oc1cccc([C]=O)c1 + [NH]CO | 412 |
| acetamido | CC(=O)NCNC(=O)c1cccc(OC(C)=O)c1 | CC(=O)NC[NH] + CC(=O)Oc1cccc([C]=O)c1 | 415 |

### Proton affinity

| substituent | molecule | product | proton affinity (kJ/mol) |
| --- | --- | --- | --- |
| fluoro | COc1ncc(F)cn1 | COc1ncc(F)c[nH+]1 | 893 |
| chloro | COc1ncc(Cl)cn1 | COc1ncc(Cl)c[nH+]1 | 897 |
| methoxycarbonyl | COC(=O)c1cnc(OC)nc1 | COC(=O)c1cnc(OC)[nH+]c1 | 912 |
| H | COc1ncccn1 | COc1nccc[nH+]1 | 919 |
| methylthio | COc1ncc(SC)cn1 | COc1ncc(SC)c[nH+]1 | 923 |
| acetoxy | COc1ncc(OC(C)=O)cn1 | COc1ncc(OC(C)=O)c[nH+]1 | 924 |
| vinyl | C=Cc1cnc(OC)nc1 | C=Cc1cnc(OC)[nH+]c1 | 926 |
| methyl | COc1ncc(C)cn1 | COc1ncc(C)c[nH+]1 | 932 |
| cyclopropyl | COc1ncc(C2CC2)cn1 | COc1ncc(C2CC2)c[nH+]1 | 938 |
| acetamido | COc1ncc(NC(C)=O)cn1 | COc1ncc(NC(C)=O)c[nH+]1 | 939 |
| tert-butyl | COc1ncc(C(C)(C)C)cn1 | COc1ncc(C(C)(C)C)c[nH+]1 | 945 |
| dimethylamino | COc1ncc(N(C)C)cn1 | COc1ncc(N(C)C)c[nH+]1 | 955 |

| substituent | molecule | product | proton affinity (kJ/mol) |
| --- | --- | --- | --- |
| nitro | O=C(CCO)C[N+](=O)[O-] | O=[N+]([O-])CC(=[OH+])CCO | 816 |
| chloro | O=C(CCl)CCO | OCCC(=[OH+])CCl | 836 |
| difluoromethyl | O=C(CCO)CC(F)F | OCCC(=[OH+])CC(F)F | 843 |
| bromo | O=C(CBr)CCO | OCCC(=[OH+])CBr | 846 |
| ethynyl | C#CCC(=O)CCO | C#CCC(=[OH+])CCO | 849 |
| methyl | CCC(=O)CCO | CCC(=[OH+])CCO | 865 |
| phenyl | O=C(CCO)Cc1ccccc1 | OCCC(=[OH+])Cc1ccccc1 | 879 |
| tert-butyl | CC(C)(C)CC(=O)CCO | CC(C)(C)CC(=[OH+])CCO | 880 |
| benzyl | O=C(CCO)CCc1ccccc1 | OCCC(=[OH+])CCc1ccccc1 | 882 |
| dihydroxyboryl | O=C(CCO)CB(O)O | OCCC(=[OH+])CB(O)O | 887 |
| 2-hydroxyethyl | O=C(CCO)CCCO | OCCCC(=[OH+])CCO | 902 |
| trimethylsilyl | C[Si](C)(C)CC(=O)CCO | C[Si](C)(C)CC(=[OH+])CCO | 908 |